Bond lengths and angles, computed (isolated molecules, atoms numbered as in the SMILES, hydrogens last)

**C#C[C@H]1[C@H](NC(=O)[C@H]2CCOC[C@@H]3S[C@H]3C2)C[C@H]1C**

bond	length (Å)
C1#C2	1.206
C2-C3	1.453
C3-C4	1.560
C4-N5	1.445
N5-C6	1.358
C6=O7	1.219
C6-C8	1.519
C8-C9	1.544
C9-C10	1.547
C10-O11	1.421
O11-C12	1.418
C12-C13	1.498
C13-S14	1.809
S14-C15	1.814
C15-C16	1.497
C4-C17	1.539
C17-C18	1.544
C18-C19	1.509
C18-C3	1.565
C16-C8	1.537
C15-C13	1.479

angle	value (degrees)
C1-C2-C3	178.1
C2-C3-C4	112.0
C2-C3-C18	113.8
C4-C3-C18	87.7
C3-C4-N5	112.1
C3-C4-C17	88.5
N5-C4-C17	110.8
C4-N5-C6	121.1
N5-C6-O7	121.8
N5-C6-C8	116.0
O7-C6-C8	122.2
C6-C8-C9	107.5
C6-C8-C16	108.4
C9-C8-C16	115.0

**FC(F)(F)c1nc2cncnc2c2ncccc12**

bond	length (Å)
F1-C2	1.318
C2-F3	1.342
C2-F4	1.342
C2-C5	1.519
C5:N6	1.292
N6:C7	1.375
C7:C8	1.406
C8:N9	1.316
N9:C10	1.353
C10:N11	1.317
N11:C12	1.348
C12:C13	1.447
C13:N14	1.347
N14:C15	1.319
C15:C16	1.405
C16:C17	1.372
C17:C18	1.410
C18:C5	1.444
C12:C7	1.399
C18:C13	1.409

angle	value (degrees)
F1-C2-F3	107.9
F1-C2-F4	107.9
F1-C2-C5	112.7
F3-C2-F4	106.9
F3-C2-C5	110.5
F4-C2-C5	110.7
C2-C5-N6	115.7
C2-C5-C18	119.4
N6-C5-C18	124.9
C5-N6-C7	117.4
N6-C7-C8	118.8
N6-C7-C12	124.3
C8-C7-C12	116.9
C7-C8-N9	122.1

**COc1ccc(C/C=N/O)cc1**

bond	length (Å)
C1-O2	1.414
O2-C3	1.360
C3:C4	1.390
C4:C5	1.397
C5:C6	1.386
C6-C7	1.510
C7-C8	1.494
C8=N9	1.273
N9-O10	1.405
C6:C11	1.399
C11:C12	1.382
C12:C3	1.397

angle	value (degrees)
C1-O2-C3	116.8
O2-C3-C4	124.5
O2-C3-C12	115.7
C4-C3-C12	119.7
C3-C4-C5	119.3
C4-C5-C6	121.6
C5-C6-C7	121.7
C5-C6-C11	118.2
C7-C6-C11	120.1
C6-C7-C8	111.5
C7-C8-N9	119.4
C8-N9-O10	110.6
C6-C11-C12	121.1
C11-C12-C3	120.1

**OCCN1CCC[C@H]1OC(F)(F)F**

bond	length (Å)
O1-C2	1.410
C2-C3	1.518
C3-N4	1.451
N4-C5	1.460
C5-C6	1.518
C6-C7	1.526
C7-C8	1.524
C8-O9	1.476
O9-C10	1.333
C10-F11	1.343
C10-F12	1.343
C10-F13	1.321
C8-N4	1.421

angle	value (degrees)
O1-C2-C3	111.4
C2-C3-N4	111.1
C3-N4-C5	116.9
C3-N4-C8	117.9
C5-N4-C8	110.5
N4-C5-C6	102.8
C5-C6-C7	101.3
C6-C7-C8	103.2
C7-C8-O9	110.9
C7-C8-N4	106.0
O9-C8-N4	106.9
C8-O9-C10	116.1
O9-C10-F11	112.8
O9-C10-F12	113.1